Reaction thermochemistry, calculated (gas phase, 298.15 K, machine-learned potential, ±0.7 kcal/mol):

| reaction | type | heat of reaction (kcal/mol) | ΔG (kcal/mol) | log10 K |
| --- | --- | --- | --- | --- |
| CN(C)CNC(=O)CN(C)C + O (water) ⇌ CN(C)CC(=O)O + CN(C)CN | hydrolysis of the C(=O)-N bond | 8.7 | 7.2 | -5.3 |